Tautomers (computed, isolated molecules, 298.15 K, from a machine-learned potential, ±1.7 kJ/mol):

{"tautomer_a": "CN(C)C1=NC(=O)CS1", "tautomer_b": "CN(C)c1nc(O)cs1", "delta_h_a_to_b_kj_per_mol": 38.3, "delta_g_a_to_b_kj_per_mol": 41.9, "b_at_equilibrium": "<1"}